## Calculated enthalpies of isomers (gas phase, 298.15 K)

### C8H15N3O2 (±0.6 kcal/mol)

isomer,ΔH relative to the lowest isomer listed (kcal/mol)
O=C(O[C@@H]1CCCN1)[C@@H]1CNCN1,0.0
CC(=O)O/N=C/[C@@H]1C[C@H](N)CCN1,28.0

### C7H8N6O2 (±0.7 kcal/mol)

isomer,ΔH relative to the lowest isomer listed (kcal/mol)
NNc1nc[nH]c1C(=O)Nc1ccno1,0.0
CNc1cocc1C(=O)Nc1nn[nH]n1,4.5
COc1ncc(OCn2cncn2)nn1,10.5
OCC/C(=C\c1nnno1)c1ncn[nH]1,22.5
CC(=O)N/C(C#Cc1n[nH]c(N)n1)=N\O,26.9
CNC(=O)c1nnnn1C#CNC(C)=O,29.4
CN(COc1nnno1)c1cccnn1,46.5

### C11H11NO (±0.6 kcal/mol)

isomer,ΔH relative to the lowest isomer listed (kcal/mol)
COc1ccc(-n2cccc2)cc1,0.0
C=CCOCc1ccc(C#N)cc1,12.7
CC#CC[C@@H](N=O)c1ccccc1,69.4
C#CC[C@@H](N=O)c1ccc(C)cc1,71.2

### C20H31N (±0.3 kcal/mol)

isomer,ΔH relative to the lowest isomer listed (kcal/mol)
CC(C)[C@@H]1[C@@H](C)[C@@]2(CCc3ccccc3)CC[C@H](C)N[C@@H]12,0.0
CC(C)[C@@H]1[C@@H](C)[C@@]2(CCc3ccccc3)CC[C@@H](C)N[C@@H]12,1.8
CC(C)[C@@H]1[C@@H](C)[C@]2(CCc3ccccc3)CC[C@@H](C)N[C@@H]12,11.0
CC(C)[C@@H]1[C@@H](C)[C@@]2(CCc3ccccc3)CC[C@H](C)N[C@H]12,15.2

### C3H4F2O2 (±0.3 kcal/mol)

isomer,ΔH relative to the lowest isomer listed (kcal/mol)
O=C(O)CC(F)F,0.0
O=C(O)[C@@H](F)CF,13.1
O=COCC(F)F,16.1
O=C(CF)OCF,20.2
O=C(CF)[C@@H](O)F,25.9
O[C@@H]1O[C@@H]1C(F)F,43.4
FC(F)[C@@H]1COO1,101.7

### C12H15F3N4O3 (±0.3 kcal/mol)

isomer,ΔH relative to the lowest isomer listed (kcal/mol)
C=CON[C@@H]1c2nc(C(N)=O)oc2CCNC[C@H]1C(F)(F)F,0.0
C=CON[C@@H]1c2nc(C(N)=O)oc2CCNC[C@@H]1C(F)(F)F,0.0

### C15H10N6 (±0.9 kcal/mol)

isomer,ΔH relative to the lowest isomer listed (kcal/mol)
c1cc(Cc2ccc3ncnnc3n2)c2nnccc2c1,0.0
N#Cc1cc2ccc(/N=N/[C@@H]3Cc4c[nH]cc43)nc2cn1,36.8

### C11H13N (±0.5 kcal/mol)

isomer,ΔH relative to the lowest isomer listed (kcal/mol)
C[C@@H]1CCC=C1c1ccncc1,0.0
C=CC[C@H]1C=C[C@@H](CC#N)C=C1,28.7
C#Cc1cnccc1C(C)(C)C,29.1